# Calculated effects of one substituent (isolated molecules)

## Length of the C-C bond

substituent: molecule; length of the C-C bond (Å)
H: CC(=O)SCC(=O)O; 1.501
tert-butyl: CC(C)(C)CC(=O)SCC(=O)O; 1.506
4-pyridyl: O=C(O)CSC(=O)Cc1ccncc1; 1.511
4-fluorophenyl: O=C(O)CSC(=O)Cc1ccc(F)cc1; 1.513
cyanomethyl: N#CCCC(=O)SCC(=O)O; 1.513
trifluoromethyl: O=C(O)CSC(=O)CC(F)(F)F; 1.517
acetoxy: CC(=O)OCC(=O)SCC(=O)O; 1.518
methoxy: COCC(=O)SCC(=O)O; 1.520

## Length of the C=O bond

substituent: molecule; length of the C=O bond (Å)
nitro: O=CCC(=O)c1cccc([N+](=O)[O-])c1; 1.212
cyano: N#Cc1cccc(C(=O)CC=O)c1; 1.212
methylsulfonyl: CS(=O)(=O)c1cccc(C(=O)CC=O)c1; 1.212
trifluoromethyl: O=CCC(=O)c1cccc(C(F)(F)F)c1; 1.212
carbamoyl: NC(=O)c1cccc(C(=O)CC=O)c1; 1.212
bromo: O=CCC(=O)c1cccc(Br)c1; 1.213
chloro: O=CCC(=O)c1cccc(Cl)c1; 1.213
acetamido: CC(=O)Nc1cccc(C(=O)CC=O)c1; 1.213
acetyl: CC(=O)c1cccc(C(=O)CC=O)c1; 1.213
fluoro: O=CCC(=O)c1cccc(F)c1; 1.213
ethynyl: C#Cc1cccc(C(=O)CC=O)c1; 1.213
formyl: O=CCC(=O)c1cccc(C=O)c1; 1.213
carboxy: O=CCC(=O)c1cccc(C(=O)O)c1; 1.213
acetoxy: CC(=O)Oc1cccc(C(=O)CC=O)c1; 1.213
vinyl: C=Cc1cccc(C(=O)CC=O)c1; 1.213
methylthio: CSc1cccc(C(=O)CC=O)c1; 1.213
phenyl: O=CCC(=O)c1cccc(-c2ccccc2)c1; 1.214
amino: Nc1cccc(C(=O)CC=O)c1; 1.214
mercapto: O=CCC(=O)c1cccc(S)c1; 1.214
methoxycarbonyl: COC(=O)c1cccc(C(=O)CC=O)c1; 1.214
benzyl: O=CCC(=O)c1cccc(Cc2ccccc2)c1; 1.214
isopropyl: CC(C)c1cccc(C(=O)CC=O)c1; 1.214
H: O=CCC(=O)c1ccccc1; 1.214
tert-butyl: CC(C)(C)c1cccc(C(=O)CC=O)c1; 1.214
dimethylamino: CN(C)c1cccc(C(=O)CC=O)c1; 1.214
ethyl: CCc1cccc(C(=O)CC=O)c1; 1.214
cyclopropyl: O=CCC(=O)c1cccc(C2CC2)c1; 1.214
aminomethyl: NCc1cccc(C(=O)CC=O)c1; 1.214
hydroxymethyl: O=CCC(=O)c1cccc(CO)c1; 1.214
methyl: Cc1cccc(C(=O)CC=O)c1; 1.214
hydroxy: O=CCC(=O)c1cccc(O)c1; 1.214
methoxy: COc1cccc(C(=O)CC=O)c1; 1.215

## Length of the C=S bond

substituent: molecule; length of the C=S bond (Å)
vinyl: C=CNC(=S)NCl; 1.651
4-methylphenyl: Cc1ccc(NC(=S)NCl)cc1; 1.652
H: NC(=S)NCl; 1.652
cyanomethyl: N#CCNC(=S)NCl; 1.653
propargyl: C#CCNC(=S)NCl; 1.655
cyclobutyl: S=C(NCl)NC1CCC1; 1.656
methoxymethyl: COCNC(=S)NCl; 1.657